**Conformers, calculated (isolated molecules, atoms numbered as in the SMILES, hydrogens last, machine-learned potential, ±0.004 eV)**

CCC1=C[C@@H](NC(C)=O)C1:

{"conformer": "1", "shape": "C1-C2-C3-C4 -3°; C4-C5-N6-C7 -168°; C5-N6-C7-C8 -175°", "delta_e_ev": 0.000}
{"conformer": "2", "shape": "C1-C2-C3-C4 -125°; C4-C5-N6-C7 -173°; C5-N6-C7-C8 -175°", "delta_e_ev": 0.018}
{"conformer": "3", "shape": "C1-C2-C3-C4 119°; C4-C5-N6-C7 -174°; C5-N6-C7-C8 -176°", "delta_e_ev": 0.020}
{"conformer": "4", "shape": "C1-C2-C3-C4 122°; C4-C5-N6-C7 -157°; C5-N6-C7-C8 -180°", "delta_e_ev": 0.022}

CCC1=C[C@@H](OC(C)=O)C1:

{"conformer": "1", "shape": "C1-C2-C3-C4 -2°; C4-C5-O6-C7 -75°; C5-O6-C7-C8 178°", "delta_e_ev": 0.000}
{"conformer": "2", "shape": "C1-C2-C3-C4 -124°; C4-C5-O6-C7 175°; C5-O6-C7-C8 -180°", "delta_e_ev": 0.018}
{"conformer": "3", "shape": "C1-C2-C3-C4 -123°; C4-C5-O6-C7 174°; C5-O6-C7-C8 178°", "delta_e_ev": 0.019}
{"conformer": "4", "shape": "C1-C2-C3-C4 119°; C4-C5-O6-C7 174°; C5-O6-C7-C8 178°", "delta_e_ev": 0.022}

CCC1=C[C@@H](OC(F)(F)F)C1:

{"conformer": "1", "shape": "C1-C2-C3-C4 -1°; C4-C5-O6-C7 -171°; C5-O6-C7-F8 -55°", "delta_e_ev": 0.000}
{"conformer": "2", "shape": "C1-C2-C3-C4 -124°; C4-C5-O6-C7 -172°; C5-O6-C7-F8 65°", "delta_e_ev": 0.018}
{"conformer": "3", "shape": "C1-C2-C3-C4 120°; C4-C5-O6-C7 -172°; C5-O6-C7-F8 65°", "delta_e_ev": 0.023}
{"conformer": "4", "shape": "C1-C2-C3-C4 -124°; C4-C5-O6-C7 27°; C5-O6-C7-F8 -66°", "delta_e_ev": 0.079}

CCC1=C[C@@H](c2ccc([N+](=O)[O-])cc2)C1:

{"conformer": "1", "shape": "C1-C2-C3-C4 -2°; C4-C5-C6-C7 -137°; C8-C9-N10-O11 0°", "delta_e_ev": 0.000}
{"conformer": "2", "shape": "C1-C2-C3-C4 -122°; C4-C5-C6-C7 42°; C8-C9-N10-O11 1°", "delta_e_ev": 0.015}
{"conformer": "3", "shape": "C1-C2-C3-C4 122°; C4-C5-C6-C7 40°; C8-C9-N10-O11 2°", "delta_e_ev": 0.019}
{"conformer": "4", "shape": "C1-C2-C3-C4 61°; C4-C5-C6-C7 -140°; C8-C9-N10-O11 -178°", "delta_e_ev": 0.089}